Reaction enthalpies from bond strengths (calculated, gas phase, 298.15 K, bond dissociation enthalpies in kcal/mol, from a machine-learned potential, ±0.5 kcal/mol):

[N-]=[N+]=NCC[N+](=O)[O-] + water, O → O=[N+]([O-])CO + methyl azide, CN=[N+]=[N-]; broken C-C in [N-]=[N+]=NCC[N+](=O)[O-] 80.9, O-H in water, O 118.6; formed C-O in O=[N+]([O-])CO 96.5, C-H in methyl azide, CN=[N+]=[N-] 91.9; ΔH 199.5 - 188.4 = 11.1 kcal/mol

NC1C=CNC=C1 + bromine, BrBr → BrC1C=CNC=C1 + NBr; broken C-N in NC1C=CNC=C1 60.3, Br-Br in bromine, BrBr 46.0; formed C-Br in BrC1C=CNC=C1 49.0, N-Br in NBr 52.1; ΔH 106.3 - 101.1 = 5.2 kcal/mol

CCCCCCCN + bromine, BrBr → CCCCCCCBr + NBr; broken C-N in CCCCCCCN 85.5, Br-Br in bromine, BrBr 46.0; formed C-Br in CCCCCCCBr 71.6, N-Br in NBr 52.1; ΔH 131.5 - 123.7 = 7.8 kcal/mol